## Enthalpies of homolysis of C=C(C)C(C)O (computed, gas phase, 298.15 K, machine-learned potential, ±0.4 kcal/mol)

bond  radicals formed                        enthalpy of homolysis (kcal/mol)
C-C   C=[C]C(C)O + methyl radical ([CH3])    100.4
C-C   C=[C]C + C[CH]O                        94.8
C-C   C=C(C)[CH]O + methyl radical ([CH3])   73.4
C-O   C=C(C)[CH]C + hydroxyl radical ([OH])  82.6
C-H   [CH]=C(C)C(C)O + hydrogen atom ([H])   111.9
C-H   [CH2]C(=C)C(C)O + hydrogen atom ([H])  88.6
C-H   C=C(C)[C](C)O + hydrogen atom ([H])    81.2
C-H   [CH2]C(O)C(=C)C + hydrogen atom ([H])  102.6
O-H   C=C(C)C(C)[O] + hydrogen atom ([H])    106.5